## Isomers (calculated, gas phase, 298.15 K, ±0.012 eV)

### C9H7N3O6

{"isomer": "O=C(Cc1ccc([N+](=O)[O-])cc1)O/N=C/[N+](=O)[O-]", "delta_h_relative_to_the_lowest_isomer_listed_ev": 0.000}
{"isomer": "O=C(Cc1ccc([N+](=O)[O-])cc1)O/N=C\\[N+](=O)[O-]", "delta_h_relative_to_the_lowest_isomer_listed_ev": 0.075}

### C12H12N2O4

{"isomer": "COC(=O)[C@H]1C(=O)NC(=O)[C@@H]1c1ccc(N)cc1", "delta_h_relative_to_the_lowest_isomer_listed_ev": 0.000}
{"isomer": "COC(=O)[C@H]1C(=O)NC(=O)[C@H]1c1ccc(N)cc1", "delta_h_relative_to_the_lowest_isomer_listed_ev": 0.043}

### C5H5F2NO2

{"isomer": "C=C(/C=C/C(F)F)[N+](=O)[O-]", "delta_h_relative_to_the_lowest_isomer_listed_ev": 0.000}
{"isomer": "O=[N+]([O-])[C@H]1C=C(C(F)F)C1", "delta_h_relative_to_the_lowest_isomer_listed_ev": 0.338}

### C12H22N2O

{"isomer": "CNC#CO[C@H]1CCNC[C@H]1C(C)(C)C", "delta_h_relative_to_the_lowest_isomer_listed_ev": 0.000}
{"isomer": "CNC#CO[C@H]1CCNC[C@@H]1C(C)(C)C", "delta_h_relative_to_the_lowest_isomer_listed_ev": 0.040}